## Effects of one substituent, calculated (gas phase, 298.15 K, machine-learned potential, ±0.6 kcal/mol)

### Bond dissociation enthalpy

substituent: molecule; product; bond dissociation enthalpy (kcal/mol)
H: c1ccc(Cc2ccccc2)cc1 (benzylbenzene); [c]1ccc(Cc2ccccc2)cc1 + [H]; 112.8
chloro: Clc1cccc(Cc2ccccc2)c1; Clc1[c]ccc(Cc2ccccc2)c1 + [H]; 114.7
methylsulfonyl: CS(=O)(=O)c1cccc(Cc2ccccc2)c1; CS(=O)(=O)c1[c]ccc(Cc2ccccc2)c1 + [H]; 114.9
formyl: O=Cc1cccc(Cc2ccccc2)c1; O=Cc1[c]ccc(Cc2ccccc2)c1 + [H]; 113.6
ethyl: CCc1cccc(Cc2ccccc2)c1; CCc1[c]ccc(Cc2ccccc2)c1 + [H]; 112.7

trifluoromethyl: FC(F)(F)c1ccc(-c2cccs2)cc1 (2-(4-(trifluoromethyl)phenyl)thiophene); FC(F)(F)c1[c]cc(-c2cccs2)cc1 + [H]; 114.3
propargyl: C#CCc1ccc(-c2cccs2)cc1; C#CCc1[c]cc(-c2cccs2)cc1 + [H]; 113.0
methylthio: CSc1ccc(-c2cccs2)cc1; CSc1[c]cc(-c2cccs2)cc1 + [H]; 112.2
H: c1ccc(-c2cccs2)cc1 ((2-thienyl)benzene); [c]1cccc(-c2cccs2)c1 + [H]; 112.3
methoxy: COc1ccc(-c2cccs2)cc1 (2-(4-methoxyphenyl)thiophene); COc1[c]cc(-c2cccs2)cc1 + [H]; 112.6

### Proton affinity

substituent: molecule; product; proton affinity (kcal/mol)
isopropyl: CC(C)c1cc(C(C)(C)C)on1; CC(C)c1cc(C(C)(C)C)o[nH+]1; 218.6
phenyl: CC(C)(C)c1cc(-c2ccccc2)no1; CC(C)(C)c1cc(-c2ccccc2)[nH+]o1; 218.7
hydroxymethyl: CC(C)(C)c1cc(CO)no1; CC(C)(C)c1cc(CO)[nH+]o1; 218.9
cyclopropyl: CC(C)(C)c1cc(C2CC2)no1; CC(C)(C)c1cc(C2CC2)[nH+]o1; 218.4
chloro: CC(C)(C)c1cc(Cl)no1; CC(C)(C)c1cc(Cl)[nH+]o1; 206.9